Proton affinities (computed, isolated molecules, 298.15 K, ±0.5 kcal/mol)

COC(=O)CNC(C)=O

ion formed: atom, proton affinity (kcal/mol)
COC(=O)CNC(C)=[OH+]: O, 216.2

COC(=O)CN[N+](=O)[O-]

COC(=[OH+])CN[N+](=O)[O-]: O, 195.2
COC(=O)C[NH2+][N+](=O)[O-]: N, 188.7

COC(=O)COC(=O)CBr

COC(=[OH+])COC(=O)CBr: O, 200.3
COC(=O)COC(=[OH+])CBr: O, 200.3

COC(=O)COC(=O)CC#N

COC(=[OH+])COC(=O)CC#N: O, 196.9
COC(=O)COC(=O)CC#[NH+]: N, 190.1
C[OH+]C(=O)COC(=O)CC#N: O, 181.0